## Computed geometry and vibrations (gas phase, Å, at the energy minimum)

### C=C(C)C(=O)C[N+](=O)[O-], C5H7NO3

16
C=C(C)C(=O)C[N+](=O)[O-] C5H7NO3
C 0.5207 0.8233 -1.4797
O -0.8179 2.3943 -0.4453
C 0.9445 0.2667 -0.1231
H 0.3583 0.0501 -2.2232
O -1.6152 1.4022 -2.2049
H -1.3407 -0.9060 -0.9897
C 0.0316 -0.6398 0.6154
H 1.4293 -1.4287 2.0248
H 1.2822 1.5242 -1.8067
C 0.4431 -0.9680 2.0158
H 0.5135 -0.0604 2.6138
H -1.7068 -1.8250 0.5606
C -1.0589 -1.1452 0.0257
N -0.7489 1.6005 -1.3680
H -0.2736 -1.6434 2.4755
O 2.0388 0.5552 0.3089

Vibrational wavenumbers, cm⁻¹: 45, 56, 80, 149, 169, 260, 341, 369, 418, 458, 549, 601, 637, 709, 743, 817, 947, 953, 964, 986, 1031, 1074, 1143, 1227, 1323, 1374, 1407, 1421, 1457, 1472, 1482, 1502, 1616, 1684, 1744, 3052, 3112, 3122, 3146, 3157, 3185, 3245
Zero-point energy: 318.4 kJ/mol
Entropy at 298.15 K (vibrations below 60 cm^-1 counted as 60): 401.5 J/(mol K)
Rotational constants (GHz): 2.708, 1.216, 1.024

### Fc1ccc([C@@H]2CCC=C[C@@H]2CCl)cc1, C13H14ClF

29
Fc1ccc([C@@H]2CCC=C[C@@H]2CCl)cc1 C13H14ClF
H -1.1327 -4.1217 -0.7894
C -0.8092 -3.0998 -0.6323
C 0.3518 -1.0411 -1.4578
C 1.5584 2.5103 1.8072
C 1.4259 3.4576 0.8076
H -2.1121 -2.8505 0.9861
C 0.9825 3.1301 -0.4584
H -0.4984 -0.5786 -1.9651
H 1.2000 -3.0189 -1.3322
F 1.7440 4.7348 1.0771
H 1.9137 2.8050 2.7833
H 1.3320 0.4407 2.2869
H 0.3062 1.5464 -1.7184
H -1.7739 1.0216 0.6011
H 1.2534 -0.6943 -1.9643
C -0.9534 -0.9854 0.6995
H -2.3348 -0.0510 -0.6987
C -1.3472 -2.3990 0.3680
H -0.0005 -2.8486 -2.5880
Cl -3.5488 -0.3393 1.2821
C 0.2349 -2.5569 -1.5630
C 0.3822 -0.6229 0.0099
H 0.8981 3.8987 -1.2120
C -2.0599 0.0046 0.3512
H -0.8032 -0.9128 1.7809
H 1.1402 -1.2436 0.5001
C 1.2281 1.1934 1.5155
C 0.6541 1.8038 -0.7278
C 0.7686 0.8178 0.2508

Vibrational wavenumbers, cm⁻¹: 37, 50, 82, 86, 141, 162, 183, 242, 260, 300, 325, 385, 422, 439, 468, 501, 529, 533, 597, 645, 704, 719, 740, 770, 807, 813, 832, 848, 862, 900, 921, 957, 978, 990, 992, 1000, 1034, 1038, 1076, 1097, 1112, 1126, 1175, 1180, 1195, 1209, 1240, 1259, 1267, 1291, 1307, 1321, 1327, 1343, 1351, 1370, 1381, 1403, 1428, 1449, 1485, 1489, 1504, 1553, 1642, 1659, 1702, 3008, 3016, 3030, 3034, 3067, 3084, 3090, 3156, 3159, 3173, 3185, 3193, 3215, 3216
Zero-point energy: 627.2 kJ/mol
Entropy at 298.15 K (vibrations below 60 cm^-1 counted as 60): 481.8 J/(mol K)
Rotational constants (GHz): 0.819, 0.315, 0.256

### c1cnnc(CCC2CCCCC2)c1, C12H18N2

32
c1cnnc(CCC2CCCCC2)c1 C12H18N2
H -1.7293 1.1202 -2.2116
N 1.3039 -3.6825 0.7257
H -0.3965 1.1363 1.3161
C -1.6123 -0.8023 -0.2962
C 2.1668 -3.2606 1.6457
H 1.3065 1.2721 -2.4696
H -0.6793 -0.1773 -2.7595
C 0.4715 2.4862 -0.1188
C 0.3125 1.7285 -2.5044
H 0.1466 2.0470 -3.5346
C 0.2808 2.9284 -1.5648
H -1.5450 -1.6286 -1.0059
H -1.5681 1.8999 0.2536
H 0.4318 -0.7018 2.9702
C 0.7086 -1.5446 2.3520
H -2.2763 -2.1390 1.2462
C -0.7275 0.6905 -2.0983
H 0.4346 -0.2357 -0.5684
H 1.4696 2.0511 -0.0066
C -1.5032 -1.3806 1.1167
C 1.9175 -2.1864 2.4953
C -0.1672 -2.0180 1.3715
H -2.6037 -0.3551 -0.4141
N 0.1361 -3.0580 0.5899
H 2.6477 -1.8798 3.2300
H -1.6795 -0.6079 1.8655
H -0.6859 3.4331 -1.6596
C -0.5528 0.2369 -0.6497
H 3.0923 -3.8171 1.6933
H 0.4237 3.3454 0.5524
H 1.0464 3.6535 -1.8452
C -0.5704 1.4463 0.2834

Vibrational wavenumbers, cm⁻¹: 22, 38, 49, 114, 162, 187, 233, 264, 328, 358, 374, 388, 426, 442, 457, 519, 536, 611, 639, 756, 773, 798, 798, 810, 858, 861, 902, 922, 934, 953, 960, 999, 1010, 1023, 1038, 1056, 1068, 1074, 1096, 1109, 1117, 1132, 1144, 1172, 1183, 1210, 1230, 1244, 1271, 1292, 1295, 1303, 1331, 1345, 1368, 1377, 1386, 1388, 1389, 1398, 1410, 1429, 1470, 1482, 1485, 1491, 1492, 1496, 1498, 1510, 1601, 1627, 2988, 3001, 3008, 3014, 3018, 3021, 3027, 3051, 3063, 3066, 3071, 3073, 3078, 3081, 3100, 3186, 3194, 3211
Zero-point energy: 746.2 kJ/mol
Entropy at 298.15 K (vibrations below 60 cm^-1 counted as 60): 463.9 J/(mol K)
Rotational constants (GHz): 1.281, 0.374, 0.358

### c1ccc(O[C@@H]2O[C@@H]2c2ccncc2)cc1, C13H11NO2

27
c1ccc(O[C@@H]2O[C@@H]2c2ccncc2)cc1 C13H11NO2
H -0.3041 -1.9009 2.6457
C 2.8224 2.7166 -0.1486
H -4.0628 -3.6070 0.2338
H 0.4746 4.3193 -1.9847
C -2.2909 -2.6402 0.9671
C -3.0937 -3.1977 -0.0202
H 0.5347 0.4792 2.3865
H 2.5023 0.9071 0.9709
C 0.2925 -0.1244 1.5179
N -2.7425 -3.2742 -1.3052
H -0.9101 2.4582 -1.0914
H 0.2825 -1.8029 -1.0442
C 0.9183 3.5819 -1.3311
C -0.6731 -2.1902 -0.7247
H -1.2719 -2.8511 -2.6760
O 1.1724 -1.2038 1.2823
H -2.6301 -2.6172 1.9942
C 2.0522 1.6667 0.3491
H 3.8688 2.7727 0.1155
O -0.1317 0.5966 0.4310
C -1.5461 -2.7763 -1.6317
H 2.8713 4.4800 -1.3694
C 0.7085 1.5994 0.0020
C 2.2646 3.6734 -0.9850
C -0.1912 -1.4976 1.6453
C 0.1364 2.5482 -0.8389
C -1.0534 -2.1158 0.6096

Vibrational wavenumbers, cm⁻¹: 31, 36, 43, 84, 124, 190, 212, 255, 353, 385, 393, 414, 420, 510, 538, 584, 604, 632, 661, 675, 703, 755, 765, 796, 823, 838, 847, 879, 891, 910, 929, 982, 982, 1000, 1006, 1008, 1018, 1046, 1070, 1090, 1102, 1106, 1135, 1171, 1181, 1194, 1228, 1242, 1257, 1272, 1305, 1327, 1356, 1360, 1390, 1439, 1476, 1494, 1533, 1535, 1614, 1641, 1651, 1653, 3134, 3144, 3172, 3177, 3186, 3190, 3194, 3206, 3211, 3216, 3220
Zero-point energy: 557.4 kJ/mol
Entropy at 298.15 K (vibrations below 60 cm^-1 counted as 60): 470.2 J/(mol K)
Rotational constants (GHz): 1.305, 0.276, 0.249